# Isomers of C8H10O3 (calculated, isolated molecules, 298.15 K, ±0.02 eV)

isomer: relative enthalpy (eV)
COC(=O)CC=C=C[C@@H]1CO1: 1.936
C#CCC/C(O)=C/CC(=O)O: 0.644
COC(=O)C=C=CCC(C)=O: 0.632
CC(=O)C=C=CCOC(C)=O: 0.412
OCC/C(O)=C/c1ccco1: 0.162
CC(=O)C=C=CCCC(=O)O: 0.000